**Geometry (calculated, gas phase, Å, at the energy minimum)**

15
C6H5NO3
C 0.0473 0.7813 0.8256
H 0.5522 -1.7854 -2.1271
C 1.4196 0.2941 0.8363
H 0.0214 1.8150 1.1682
C -1.7279 -0.2721 0.3946
C -0.7920 0.5862 -0.4862
H -1.2372 1.5046 -0.8547
O 0.0640 -1.4210 -1.3779
C -0.0903 -0.1099 -1.6173
O -2.7514 -0.8662 0.2158
C 2.5639 -0.0813 0.8471
N -0.9401 -0.0666 1.4926
H 3.5705 -0.4195 0.8529
O 0.3037 0.4391 -2.6104
H -1.0037 -0.3985 2.4403

Structure: C#C[C@@H]1NC(=O)[C@@H]1C(=O)O

31
C8H16F3NO2Si
O -0.4745 2.5102 -1.4499
H 1.0136 -3.0602 -0.0836
H 1.8571 -0.4182 -3.0399
F -1.4083 3.1957 0.4496
H 0.8817 0.9285 -3.6338
N 0.7108 0.5027 -1.5691
C 1.1413 -0.4408 1.9139
H -2.4657 -2.1622 2.2146
H -1.9804 -0.5955 2.8638
H 0.8209 0.5354 2.2824
F -1.7711 4.2368 -1.4026
H -1.9140 -1.2299 -0.5373
H 1.9024 -0.2864 1.1471
H 2.3217 1.2513 -2.6462
Si -0.2911 -1.4532 1.2656
C -1.6150 -1.5814 2.5729
H 1.4874 2.2558 -0.8433
C -0.8654 3.5598 -0.7240
H -1.4619 0.3738 0.0291
C 1.4868 0.5720 -2.8003
C 0.3077 -3.1357 0.7440
H -0.5212 -3.7590 0.4071
H 1.6162 -0.9619 2.7471
O -0.1031 -1.4967 -2.2209
C 0.5602 1.6884 -0.8271
H -1.2304 -2.0716 3.4684
C -0.1515 -0.5754 -1.4274
C -1.0703 -0.6062 -0.2415
H 0.8019 -3.6467 1.5716
F 0.1469 4.3866 -0.4266
H 0.2674 1.4840 0.1963

Structure: CN(COC(F)(F)F)C(=O)C[Si](C)(C)C

24
C8H14O2
H -2.4488 -1.5680 -0.8516
H 0.8530 -0.2281 2.3613
C -0.7270 0.5836 -0.2175
H -3.4062 -0.1253 -0.5294
C 1.0733 -0.1242 1.3003
H -3.2859 -0.7566 -2.1696
C 2.2916 -0.9542 1.0110
H 0.2230 2.5119 -0.6594
O 2.2363 -2.1511 1.6370
C -1.5071 0.2816 -1.4862
H -1.3966 1.0724 0.5005
H -1.8149 1.2234 -1.9463
H -0.8363 -0.2072 -2.1988
H -0.8262 -1.2185 1.0530
H 1.0928 1.0907 -1.2450
C -2.7309 -0.5924 -1.2472
C 1.2547 1.3482 0.8915
O 3.2050 -0.6532 0.2863
H 0.2487 -1.3280 -0.3314
H 0.8002 1.9877 1.6488
C 0.4893 1.4826 -0.4217
C -0.1181 -0.6557 0.4494
H 2.3052 1.6147 0.8048
H 3.0250 -2.6342 1.3601

Structure: CC[C@@H]1CC[C@H](C(=O)O)C1

28
C10H15NO2
H -1.5022 -0.6643 -1.6535
H -2.9251 -1.2107 -2.6884
H 0.6420 0.5117 -0.9196
C 1.4670 0.0569 -0.3616
C -2.5691 -0.8146 -1.7487
C 3.6314 1.2530 0.0127
C 2.7665 0.6677 -0.8106
H 0.7281 1.5724 2.4057
C -1.5795 0.1224 0.8279
H 1.4102 -3.2669 0.0863
H -1.0067 -0.7959 0.7550
H 0.9353 2.2248 0.7862
H 3.4357 1.3181 1.0734
H 1.3551 -1.9352 1.2188
C -0.9454 1.2587 1.1105
C -3.0509 0.0158 0.5884
H -3.4936 -0.6362 1.3484
O 1.5063 -1.7449 -1.9236
H -3.5212 0.9935 0.7215
H -4.4783 -0.7071 -0.9201
H 4.5549 1.6696 -0.3606
C 0.5313 1.3779 1.3505
O 1.2501 0.1994 1.0281
C 1.4494 -1.4193 -0.7533
C -3.4195 -0.5326 -0.7629
H 2.9649 0.5835 -1.8711
H -1.5058 2.1860 1.1824
N 1.3693 -2.2836 0.2785

Structure: C=CC/C=C/CO[C@@H](C=C)C(N)=O